Heats of reaction (computed, gas phase, 298.15 K, ±4 kJ/mol)

{"reaction": "Nc1nnn(CC(O)C(=O)O)c1C(=O)O + methanol (CO) = COC(=O)c1c(N)nnn1CC(O)C(=O)O + water (O)", "reaction_enthalpy_kj_per_mol": -23, "gibbs_energy_of_reaction_kj_per_mol": -18}
{"reaction": "Nc1nnn(CC(O)C(=O)O)c1C(=O)O = Nc1nnn(C=CC(=O)O)c1C(=O)O + water (O)", "reaction_enthalpy_kj_per_mol": 42, "gibbs_energy_of_reaction_kj_per_mol": -10}
{"reaction": "Nc1nnncc1C=Nc1ncnc(COC2CCOCC2)n1 + nitric acid (O[N+](=O)[O-]) = Nc1nnnc([N+](=O)[O-])c1C=Nc1ncnc(COC2CCOCC2)n1 + water (O)", "reaction_enthalpy_kj_per_mol": -91, "gibbs_energy_of_reaction_kj_per_mol": -84}
{"reaction": "Nc1nnncc1C=Nc1ncnc(COC2CCOCC2)n1 + hydrogen ([H][H]) = Nc1nnncc1CNc1ncnc(COC2CCOCC2)n1", "reaction_enthalpy_kj_per_mol": -111, "gibbs_energy_of_reaction_kj_per_mol": -75}